Electron affinities of radicals (calculated, isolated molecules, 298.15 K, machine-learned potential, ±2 kJ/mol):

radical	anion	electron affinity (kJ/mol)
COCC1C[N]1	COCC1C[N-]1	105
[S]C1COC(Cc2ccccc2)C1	[S-]C1COC(Cc2ccccc2)C1	228
[NH]C(=O)C1CCO1	[NH-]C(=O)C1CCO1	288
NC(=O)[C]1CCO1	NC(=O)[C-]1CCO1	87
CC(C)(C)C[N]C(=O)NCN	CC(C)(C)C[N-]C(=O)NCN	251
CC(C)(C)CNC(=O)[N]CN	CC(C)(C)CNC(=O)[N-]CN	249
CC(C)(C)CNC(=O)NC[NH]	CC(C)(C)CNC(=O)NC[NH-]	187
[CH2]C(=O)c1nccc(N)n1	[CH2-]C(=O)c1nccc(N)n1	180
CC(=O)c1nccc([NH])n1	CC(=O)c1nccc([NH-])n1	288
COC(=O)c1cccc([N]CC(=O)O)c1	COC(=O)c1cccc([N-]CC(=O)O)c1	264
COC(=O)c1cccc(N[CH]C(=O)O)c1	COC(=O)c1cccc(N[CH-]C(=O)O)c1	155